## Bonds broken and formed, calculated (gas phase, 298.15 K, bond dissociation enthalpies in kcal/mol, ±0.6 kcal/mol)

CC(C)c1ccc2c(N(C)C)c[nH]c2c1 + [H][H] (hydrogen) → C (methane) + CCc1ccc2c(N(C)C)c[nH]c2c1: ΔH -11.7 kcal/mol
  broken: C-C in CC(C)c1ccc2c(N(C)C)c[nH]c2c1 75.4, H-H in [H][H] (hydrogen) 104.1
  formed: C-H in C (methane) 104.7, C-H in CCc1ccc2c(N(C)C)c[nH]c2c1 86.5